# Calculated conformers (isolated molecules, atoms numbered as in the SMILES, hydrogens last, machine-learned potential, ±0.1 kcal/mol)

## C1C[C@H]2CCC[C@]23CC[C@H]3C1

conformer: shape | ΔE (kcal/mol)
1: C4 on C3 equatorial; C6 on C7 axial; C8 on C7 equatorial; C9 on C10 equatorial | 0.00
2: differs in other angles | 1.11
3: differs in other angles | 2.37

## C1C[C@H]2CCC[C@]23CC[C@@H]3C1

1: differs in other angles | 0.00
2: differs in other angles | 1.99
3: differs in other angles | 2.91

## C1C[C@H]2CCC[C@@]23CC[C@H]3C1

1: C4 on C3 equatorial; C6 on C7 equatorial; C8 on C7 axial; C9 on C10 axial | 0.00
2: differs in other angles | 0.69

## C1C[C@H]2CCC[C@]23CCC[C@H]3C1

1: C4 on C3 equatorial; C6 on C7 axial; C8 on C7 equatorial; C10 on C11 equatorial | 0.00
2: differs in other angles | 2.92

## C1C[C@H]2CCC[C@]23CCCN[C@H]3C1

1: C4 on C3 equatorial; C6 on C7 axial; C8 on C7 equatorial; N11 on C12 equatorial; C6 on C7 axial; C3 on C7 equatorial; C13 on C12 equatorial | 0.00
2: C4 on C3 equatorial; C6 on C7 axial; C8 on C7 equatorial; N11 on C12 equatorial; C6 on C7 axial; C3 on C7 equatorial; C13 on C12 equatorial | 0.81
3: differs in other angles | 3.93
4: differs in other angles | 6.11

## C1C[C@H]2CCC[C@]23CCCN[C@@H]3C1

1: C4 on C3 equatorial; C6 on C7 axial; C8 on C7 equatorial; N11 on C12 axial; C6 on C7 equatorial; C3 on C7 axial; C13 on C12 equatorial | 0.00
2: differs in other angles | 2.56
3: differs in other angles | 3.93
4: differs in other angles | 6.38